Computed effects of one substituent (gas phase, 298.15 K, from a machine-learned potential, ±2 kJ/mol)

Bond dissociation enthalpy

{"substituent": "methoxycarbonyl", "molecule": "COC(=O)CC(C#N)CC=O", "product": "COC(=O)CC(C#N)[CH]C=O + [H]", "bond_dissociation_enthalpy_kj_per_mol": 385.3}
{"substituent": "tert-butyl", "molecule": "CC(C)(C)CC(C#N)CC=O", "product": "CC(C)(C)CC(C#N)[CH]C=O + [H]", "bond_dissociation_enthalpy_kj_per_mol": 386.7}
{"substituent": "H", "molecule": "CC(C#N)CC=O", "product": "CC(C#N)[CH]C=O + [H]", "bond_dissociation_enthalpy_kj_per_mol": 387.6}
{"substituent": "4-methylphenyl", "molecule": "Cc1ccc(CC(C#N)CC=O)cc1", "product": "Cc1ccc(CC(C#N)[CH]C=O)cc1 + [H]", "bond_dissociation_enthalpy_kj_per_mol": 388.0}
{"substituent": "phenyl", "molecule": "N#CC(CC=O)Cc1ccccc1", "product": "N#CC([CH]C=O)Cc1ccccc1 + [H]", "bond_dissociation_enthalpy_kj_per_mol": 388.1}
{"substituent": "acetamido", "molecule": "CC(=O)NCC(C#N)CC=O", "product": "CC(=O)NCC(C#N)[CH]C=O + [H]", "bond_dissociation_enthalpy_kj_per_mol": 389.7}
{"substituent": "chloro", "molecule": "N#CC(CCl)CC=O", "product": "N#CC([CH]C=O)CCl + [H]", "bond_dissociation_enthalpy_kj_per_mol": 391.2}

{"substituent": "dimethylamino", "molecule": "CN(C)c1ccc2cccc(C3CC3)c2c1", "product": "CN(C)c1c[c]c2cccc(C3CC3)c2c1 + [H]", "bond_dissociation_enthalpy_kj_per_mol": 471.3}
{"substituent": "aminomethyl", "molecule": "NCc1ccc2cccc(C3CC3)c2c1", "product": "NCc1c[c]c2cccc(C3CC3)c2c1 + [H]", "bond_dissociation_enthalpy_kj_per_mol": 471.5}
{"substituent": "cyclopropyl", "molecule": "c1cc(C2CC2)c2cc(C3CC3)ccc2c1", "product": "[c]1cc(C2CC2)cc2c(C3CC3)cccc12 + [H]", "bond_dissociation_enthalpy_kj_per_mol": 471.7}
{"substituent": "hydroxymethyl", "molecule": "OCc1ccc2cccc(C3CC3)c2c1", "product": "OCc1c[c]c2cccc(C3CC3)c2c1 + [H]", "bond_dissociation_enthalpy_kj_per_mol": 472.2}
{"substituent": "H", "molecule": "c1ccc2c(C3CC3)cccc2c1", "product": "[c]1cccc2c(C3CC3)cccc12 + [H]", "bond_dissociation_enthalpy_kj_per_mol": 472.4}
{"substituent": "methoxy", "molecule": "COc1ccc2cccc(C3CC3)c2c1", "product": "COc1c[c]c2cccc(C3CC3)c2c1 + [H]", "bond_dissociation_enthalpy_kj_per_mol": 472.8}
{"substituent": "carbamoyl", "molecule": "NC(=O)c1ccc2cccc(C3CC3)c2c1", "product": "NC(=O)c1c[c]c2cccc(C3CC3)c2c1 + [H]", "bond_dissociation_enthalpy_kj_per_mol": 473.1}
{"substituent": "acetamido", "molecule": "CC(=O)Nc1ccc2cccc(C3CC3)c2c1", "product": "CC(=O)Nc1c[c]c2cccc(C3CC3)c2c1 + [H]", "bond_dissociation_enthalpy_kj_per_mol": 473.2}
{"substituent": "ethynyl", "molecule": "C#Cc1ccc2cccc(C3CC3)c2c1", "product": "C#Cc1c[c]c2cccc(C3CC3)c2c1 + [H]", "bond_dissociation_enthalpy_kj_per_mol": 473.4}
{"substituent": "acetoxy", "molecule": "CC(=O)Oc1ccc2cccc(C3CC3)c2c1", "product": "CC(=O)Oc1c[c]c2cccc(C3CC3)c2c1 + [H]", "bond_dissociation_enthalpy_kj_per_mol": 473.7}
{"substituent": "carboxy", "molecule": "O=C(O)c1ccc2cccc(C3CC3)c2c1", "product": "O=C(O)c1c[c]c2cccc(C3CC3)c2c1 + [H]", "bond_dissociation_enthalpy_kj_per_mol": 473.9}
{"substituent": "fluoro", "molecule": "Fc1ccc2cccc(C3CC3)c2c1", "product": "Fc1c[c]c2cccc(C3CC3)c2c1 + [H]", "bond_dissociation_enthalpy_kj_per_mol": 474.2}

Deprotonation enthalpy

{"substituent": "carboxy", "molecule": "N#CCNC(=O)CC(=O)O", "product": "N#C[CH-]NC(=O)CC(=O)O", "deprotonation_enthalpy_kj_per_mol": 1451.8}
{"substituent": "carbamoyl", "molecule": "N#CCNC(=O)CC(N)=O", "product": "N#C[CH-]NC(=O)CC(N)=O", "deprotonation_enthalpy_kj_per_mol": 1466.9}
{"substituent": "trifluoromethyl", "molecule": "N#CCNC(=O)CC(F)(F)F", "product": "N#C[CH-]NC(=O)CC(F)(F)F", "deprotonation_enthalpy_kj_per_mol": 1472.6}
{"substituent": "hydroperoxy", "molecule": "N#CCNC(=O)COO", "product": "N#C[CH-]NC(=O)COO", "deprotonation_enthalpy_kj_per_mol": 1484.2}
{"substituent": "mercapto", "molecule": "N#CCNC(=O)CS", "product": "N#C[CH-]NC(=O)CS", "deprotonation_enthalpy_kj_per_mol": 1484.5}
{"substituent": "vinyl", "molecule": "C=CCC(=O)NCC#N", "product": "C=CCC(=O)N[CH-]C#N", "deprotonation_enthalpy_kj_per_mol": 1500.4}
{"substituent": "H", "molecule": "CC(=O)NCC#N", "product": "CC(=O)N[CH-]C#N", "deprotonation_enthalpy_kj_per_mol": 1502.0}
{"substituent": "tert-butyl", "molecule": "CC(C)(C)CC(=O)NCC#N", "product": "CC(C)(C)CC(=O)N[CH-]C#N", "deprotonation_enthalpy_kj_per_mol": 1502.6}
{"substituent": "methylthio", "molecule": "CSCC(=O)NCC#N", "product": "CSCC(=O)N[CH-]C#N", "deprotonation_enthalpy_kj_per_mol": 1502.7}
{"substituent": "methoxy", "molecule": "COCC(=O)NCC#N", "product": "COCC(=O)N[CH-]C#N", "deprotonation_enthalpy_kj_per_mol": 1505.4}
{"substituent": "fluoro", "molecule": "N#CCNC(=O)CF", "product": "N#C[CH-]NC(=O)CF", "deprotonation_enthalpy_kj_per_mol": 1505.9}
{"substituent": "phenyl", "molecule": "N#CCNC(=O)Cc1ccccc1", "product": "N#C[CH-]NC(=O)Cc1ccccc1", "deprotonation_enthalpy_kj_per_mol": 1518.5}